Computed conformers (gas phase, atoms numbered as in the SMILES, hydrogens last, ±0.1 kcal/mol)

C#C[C@@]1(N(COC)c2ncns2)SC[C@H](C=O)[C@H]1C#N

conformer	shape	relative energy (kcal/mol)
1	C2-C3-N4-C5 0°; C3-N4-C5-O6 110°; N4-C5-O6-C7 -65°; C3-N4-C8-N9 21°; C14-C15-C16-O17 5°	0.00
2	C2-C3-N4-C5 -137°; C3-N4-C5-O6 -62°; N4-C5-O6-C7 -72°; C3-N4-C8-N9 169°; C14-C15-C16-O17 5°	0.84
3	C2-C3-N4-C5 113°; C3-N4-C5-O6 85°; N4-C5-O6-C7 94°; C3-N4-C8-N9 -172°; C14-C15-C16-O17 -149°	1.36
4	C2-C3-N4-C5 21°; C3-N4-C5-O6 72°; N4-C5-O6-C7 -175°; C3-N4-C8-N9 25°; C14-C15-C16-O17 106°	1.58
5	C2-C3-N4-C5 -32°; C3-N4-C5-O6 -69°; N4-C5-O6-C7 158°; C3-N4-C8-N9 -2°; C14-C15-C16-O17 104°	2.53

C#C[C@@]1(N)C[C@H](B(O)OC(=O)CC(=C)NO)CN[C@@H]1[Si](C)(C)C

conformer	shape	relative energy (kcal/mol)
1	C2-C3-N4-H25 71°; C5-C6-B7-O8 61°; C6-B7-O8-H30 178°; C6-B7-O9-C10 -176°; B7-O9-C10-O11 -3°; C2 on C3 equatorial; N4 on C3 axial; B7 on C6 axial; Si20 on C19 equatorial; hydrogen bond O8-H···O11 1.88 Å	0.00
2	C2-C3-N4-H25 -52°; C5-C6-B7-O8 1°; C6-B7-O8-H30 -180°; C6-B7-O9-C10 178°; B7-O9-C10-O11 2°; C2 on C3 axial; N4 on C3 equatorial; B7 on C6 equatorial; Si20 on C19 axial; hydrogen bond O8-H···O11 1.88 Å; hydrogen bond N15-H···O11 2.22 Å	0.25
3	C2-C3-N4-H25 62°; C5-C6-B7-O8 -112°; C6-B7-O8-H30 178°; C6-B7-O9-C10 -178°; B7-O9-C10-O11 1°; hydrogen bond O8-H···O11 1.87 Å; hydrogen bond N15-H···O11 2.17 Å	2.85
4	C2-C3-N4-H25 45°; C5-C6-B7-O8 78°; C6-B7-O8-H30 -1°; C6-B7-O9-C10 57°; B7-O9-C10-O11 19°; C2 on C3 axial; N4 on C3 equatorial; B7 on C6 equatorial; Si20 on C19 axial	5.57

C#C[C@@]1(N)C[C@@H](CO)C[C@@](F)(C(=O)O)CO1

conformer	shape	relative energy (kcal/mol)
1	C2-C3-N4-H18 -176°; C5-C6-C7-O8 -179°; C6-C7-O8-H25 -178°; C9-C10-C12-O13 65°; C10-C12-O14-H28 1°	0.00
2	C2-C3-N4-H18 174°; C5-C6-C7-O8 -64°; C6-C7-O8-H25 175°; C9-C10-C12-O13 62°; C10-C12-O14-H28 1°	0.15
3	C2-C3-N4-H18 174°; C5-C6-C7-O8 -64°; C6-C7-O8-H25 178°; C9-C10-C12-O13 62°; C10-C12-O14-H28 -179°	0.93
4	C2-C3-N4-H18 -68°; C5-C6-C7-O8 60°; C6-C7-O8-H25 178°; C9-C10-C12-O13 65°; C10-C12-O14-H28 0°	1.09
5	C2-C3-N4-H18 -59°; C5-C6-C7-O8 -180°; C6-C7-O8-H25 179°; C9-C10-C12-O13 -111°; C10-C12-O14-H28 -180°	1.58

C#C[C@@]1(N)C[C@@H](CO)C[C@](F)(C(=O)O)CO1

conformer	shape	relative energy (kcal/mol)
1	C2-C3-N4-H18 -45°; C5-C6-C7-O8 -180°; C6-C7-O8-H25 54°; C9-C10-C12-O13 -64°; C10-C12-O14-H28 1°	0.00
2	C2-C3-N4-H18 52°; C5-C6-C7-O8 -59°; C6-C7-O8-H25 -58°; C9-C10-C12-O13 179°; C10-C12-O14-H28 -180°	0.73
3	C2-C3-N4-H18 -62°; C5-C6-C7-O8 -67°; C6-C7-O8-H25 75°; C9-C10-C12-O13 173°; C10-C12-O14-H28 -180°	0.92
4	C2-C3-N4-H18 -56°; C5-C6-C7-O8 -173°; C6-C7-O8-H25 -176°; C9-C10-C12-O13 -71°; C10-C12-O14-H28 4°	1.35
5	C2-C3-N4-H18 -57°; C5-C6-C7-O8 -171°; C6-C7-O8-H25 -171°; C9-C10-C12-O13 120°; C10-C12-O14-H28 180°	1.57

C#C[C@@]1(N)C[C@H](CO)C[C@@](F)(C(=O)O)CO1

conformer	shape	relative energy (kcal/mol)
1	C2-C3-N4-H18 -72°; C5-C6-C7-O8 -77°; C6-C7-O8-H25 49°; C9-C10-C12-O13 86°; C10-C12-O14-H28 177°; hydrogen bond O8-H···N4 1.89 Å	0.00
2	C2-C3-N4-H18 -57°; C5-C6-C7-O8 -65°; C6-C7-O8-H25 75°; C9-C10-C12-O13 75°; C10-C12-O14-H28 177°	0.59
3	C2-C3-N4-H18 -73°; C5-C6-C7-O8 53°; C6-C7-O8-H25 -82°; C9-C10-C12-O13 -108°; C10-C12-O14-H28 -179°; hydrogen bond O8-H···N4 2.04 Å	0.72
4	C2-C3-N4-H18 177°; C5-C6-C7-O8 -75°; C6-C7-O8-H25 174°; C9-C10-C12-O13 70°; C10-C12-O14-H28 -3°; hydrogen bond N4-H···O8 2.03 Å	0.99
5	C2-C3-N4-H18 -177°; C5-C6-C7-O8 -59°; C6-C7-O8-H25 179°; C9-C10-C12-O13 59°; C10-C12-O14-H28 3°	1.42

C#C[C@@]1(N)COC[C@@H]2[C@@H](C(=O)OCOCC)C[C@H](C)[C@]2(OC)C1

conformer	shape	relative energy (kcal/mol)
1	C2-C3-N4-H25 165°; C8-C9-C10-O11 14°; C9-C10-O12-C13 -175°; C10-O12-C13-O14 178°; O12-C13-O14-C15 -70°	0.00
2	C2-C3-N4-H25 -65°; C8-C9-C10-O11 13°; C9-C10-O12-C13 -170°; C10-O12-C13-O14 83°; O12-C13-O14-C15 72°	0.87
3	C2-C3-N4-H25 176°; C8-C9-C10-O11 -103°; C9-C10-O12-C13 -175°; C10-O12-C13-O14 101°; O12-C13-O14-C15 -76°	1.11
4	C2-C3-N4-H25 50°; C8-C9-C10-O11 22°; C9-C10-O12-C13 -177°; C10-O12-C13-O14 -102°; O12-C13-O14-C15 75°	1.15
5	C2-C3-N4-H25 -51°; C8-C9-C10-O11 0°; C9-C10-O12-C13 -178°; C10-O12-C13-O14 100°; O12-C13-O14-C15 -77°	1.94